Computed isomers (gas phase, 298.15 K, ±0.01 eV)

C10H17F3N2O3S:

isomer: ΔH relative to the lowest isomer listed (eV)
- NS(=O)(=O)[C@@H]1CC[C@@H]2CCNC[C@H]2[C@@H]1OC(F)(F)F: 0.239
- NS(=O)(=O)[C@@H]1CC[C@@H]2CCNC[C@@H]2[C@H]1OC(F)(F)F: 0.114
- NS(=O)(=O)[C@@H]1CC[C@H]2CCNC[C@@H]2[C@H]1OC(F)(F)F: 0.077
- NS(=O)(=O)[C@@H]1CC[C@@H]2CCNC[C@H]2[C@H]1OC(F)(F)F: 0.000

C5H11NOS:

- COC[C@@H]1N[C@@H]1SC: 0.038
- COC[C@@H]1N[C@H]1SC: 0.000

C10H16O3S:

- C=C[C@@H](OC/C=C/C1CC1)S(C)(=O)=O: 0.037
- C=C[C@@H](OC/C=C\C1CC1)S(C)(=O)=O: 0.000

C14H12ClN:

- C/C(=C/c1ccc(Cl)cc1)c1ccncc1: 0.000
- C/C(=C\c1ccc(Cl)cc1)c1ccncc1: 0.004

C8H15NOSi:

- C=C[C@@H]([SiH3])C[C@H](C=C)C(N)=O: 0.047
- C=C[C@@H]([SiH3])C[C@@H](C=C)C(N)=O: 0.000

C8H11F3:

- FC(F)(F)[C@@H]1C[C@H]2CCC[C@@H]21: 1.040
- FC(F)(F)[C@@H]1C[C@H]2CCC[C@H]21: 0.000
- FC(F)(F)[C@@H]1C[C@@H]2CCC[C@H]21: 0.931
- FC(F)(F)[C@@H]1C[C@@H]2CCC[C@@H]21: 0.084